Relaxed molecules, computed positions (Å). Atoms in the order of the SMILES, hydrogens last

**COCC(CCCl)(OC)OC**

Bonds of each atom but hydrogen, with their lengths:
C1: O2 1.415, H12 1.086, H13 1.093, H14 1.090
O2: C1 1.415, C3 1.405
C3: O2 1.405, C4 1.532, H15 1.095, H16 1.089
C4: C3 1.532, C5 1.524, O8 1.412, O10 1.410
C5: C4 1.524, C6 1.514, H17 1.090, H18 1.089
C6: C5 1.514, Cl7 1.789, H19 1.085, H20 1.085
Cl7: C6 1.789
O8: C4 1.412, C9 1.419
C9: O8 1.419, H21 1.091, H22 1.087, H23 1.090
O10: C4 1.410, C11 1.420
C11: O10 1.420, H24 1.090, H25 1.090, H26 1.086

Angles: C1–O2–C3 114°, O2–C3–C4 114°, C3–C4–C5 112°, C3–C4–O8 111°, C3–C4–O10 105°, C5–C4–O8 106°, C5–C4–O10 112°, O8–C4–O10 111°, C4–C5–C6 113°, C5–C6–Cl7 110°, C4–O8–C9 115°, C4–O10–C11 115°

Positions:
C1 1.187 1.385 -2.186
O2 1.767 0.594 -1.166
C3 1.005 -0.529 -0.801
C4 -0.153 -0.217 0.153
C5 0.230 0.812 1.210
C6 1.473 0.419 1.979
Cl7 1.789 1.604 3.281
O8 -0.536 -1.371 0.871
C9 -0.919 -2.481 0.074
O10 -1.204 0.240 -0.669
C11 -2.390 0.622 0.013
H12 1.944 2.102 -2.490
H13 0.909 0.767 -3.044
H14 0.299 1.912 -1.837
H15 0.604 -1.027 -1.690
H16 1.686 -1.210 -0.292
H17 -0.600 0.912 1.909
H18 0.391 1.772 0.721
H19 2.354 0.420 1.345
H20 1.355 -0.548 2.457
H21 -0.060 -2.944 -0.413
H22 -1.369 -3.201 0.752
H23 -1.648 -2.190 -0.683
H24 -2.671 -0.124 0.757
H25 -2.279 1.592 0.497
H26 -3.167 0.690 -0.743

**O=C[C@@H]1CC[C@H](CCO)CC1**

Bonds of each atom but hydrogen, with their lengths:
O1: C2 1.206
C2: O1 1.206, C3 1.510, H12 1.109
C3: C2 1.510, C4 1.523, C11 1.531, H13 1.097
C4: C3 1.523, C5 1.526, H14 1.092, H15 1.090
C5: C4 1.526, C6 1.527, H16 1.092, H17 1.093
C6: C5 1.527, C7 1.525, C10 1.529, H18 1.100
C7: C6 1.525, C8 1.518, H19 1.093, H20 1.095
C8: C7 1.518, O9 1.420, H21 1.096, H22 1.087
O9: C8 1.420, H23 0.960
C10: C6 1.529, C11 1.525, H24 1.096, H25 1.090
C11: C3 1.531, C10 1.525, H26 1.093, H27 1.092

Angles: O1–C2–C3 125°, C2–C3–C4 113°, C2–C3–C11 110°, C4–C3–C11 112°, C3–C4–C5 112°, C4–C5–C6 113°, C5–C6–C7 110°, C5–C6–C10 110°, C7–C6–C10 112°, C6–C7–C8 114°, C7–C8–O9 112°, C6–C10–C11 112°, C3–C11–C10 112°

Positions:
O1 2.778 -2.148 -0.084
C2 2.669 -1.216 -0.841
C3 2.326 0.199 -0.441
C4 1.928 0.320 1.024
C5 0.551 -0.281 1.289
C6 -0.527 0.303 0.378
C7 -1.880 -0.331 0.683
C8 -3.046 0.304 -0.053
O9 -4.291 -0.281 0.298
C10 -0.118 0.125 -1.084
C11 1.242 0.753 -1.370
H12 2.841 -1.358 -1.927
H13 3.249 0.763 -0.625
H14 1.920 1.379 1.292
H15 2.675 -0.170 1.649
H16 0.276 -0.120 2.333
H17 0.595 -1.362 1.137
H18 -0.596 1.382 0.579
H19 -1.848 -1.398 0.446
H20 -2.069 -0.255 1.759
H21 -3.059 1.384 0.134
H22 -2.957 0.157 -1.126
H23 -4.408 -0.186 1.246
H24 -0.088 -0.948 -1.306
H25 -0.863 0.561 -1.750
H26 1.523 0.591 -2.414
H27 1.179 1.834 -1.225

**CC(C)(C)C[C@H](N)c1ccc(N)cc1**

Bonds of each atom but hydrogen, with their lengths:
C1: C2 1.530, H15 1.091, H16 1.092, H17 1.091
C2: C1 1.530, C3 1.530, C4 1.528, C5 1.538
C3: C2 1.530, H18 1.091, H19 1.091, H20 1.089
C4: C2 1.528, H21 1.092, H22 1.090, H23 1.091
C5: C2 1.538, C6 1.531, H24 1.097, H25 1.093
C6: C5 1.531, N7 1.471, C8 1.507, H26 1.096
N7: C6 1.471, H27 1.013, H28 1.012
C8: C6 1.507, C9 1.395, C14 1.390
C9: C8 1.395, C10 1.387, H29 1.082
C10: C9 1.387, C11 1.398, H30 1.083
C11: C10 1.398, N12 1.398, C13 1.393
N12: C11 1.398, H31 1.007, H32 1.007
C13: C11 1.393, C14 1.391, H33 1.082
C14: C8 1.390, C13 1.391, H34 1.084

Angles: C1–C2–C3 108°, C1–C2–C4 109°, C1–C2–C5 107°, C3–C2–C4 110°, C3–C2–C5 112°, C4–C2–C5 111°, C2–C5–C6 119°, C5–C6–N7 107°, C5–C6–C8 114°, N7–C6–C8 109°, C6–C8–C9 121°, C6–C8–C14 121°, C9–C8–C14 118°, C8–C9–C10 121°, C9–C10–C11 121°, C10–C11–N12 120°, C10–C11–C13 119°, N12–C11–C13 121°, C11–C13–C14 120°, C8–C14–C13 121°

Positions:
C1 -0.867 3.142 1.262
C2 -0.227 1.772 1.029
C3 -1.297 0.705 1.267
C4 0.911 1.588 2.032
C5 0.296 1.762 -0.417
C6 1.241 0.642 -0.862
N7 1.654 0.962 -2.237
C8 0.617 -0.730 -0.857
C9 -0.452 -1.030 -1.701
C10 -1.060 -2.276 -1.671
C11 -0.609 -3.266 -0.793
N12 -1.187 -4.539 -0.803
C13 0.473 -2.981 0.037
C14 1.076 -1.728 -0.005
H15 -1.290 3.204 2.266
H16 -1.671 3.319 0.545
H17 -0.133 3.942 1.150
H18 -2.109 0.805 0.545
H19 -1.718 0.822 2.267
H20 -0.899 -0.305 1.184
H21 1.711 2.310 1.855
H22 1.336 0.586 1.976
H23 0.544 1.736 3.049
H24 0.836 2.703 -0.576
H25 -0.553 1.778 -1.105
H26 2.094 0.616 -0.174
H27 2.155 1.842 -2.252
H28 2.288 0.251 -2.579
H29 -0.806 -0.277 -2.393
H30 -1.886 -2.491 -2.337
H31 -1.092 -5.040 0.065
H32 -2.141 -4.555 -1.125
H33 0.848 -3.743 0.708
H34 1.915 -1.524 0.650

**O=NO/C=C\CCl**

Bonds of each atom but hydrogen, with their lengths:
O1: N2 1.159
N2: O1 1.159, O3 1.468
O3: N2 1.468, C4 1.372
C4: O3 1.372, C5 1.330, H8 1.081
C5: C4 1.330, C6 1.485, H9 1.079
C6: C5 1.485, Cl7 1.797, H10 1.086, H11 1.085
Cl7: C6 1.797

Angles: O1–N2–O3 110°, N2–O3–C4 109°, O3–C4–C5 121°, C4–C5–C6 124°, C5–C6–Cl7 111°

Positions:
O1 -0.442 0.068 -3.527
N2 -1.047 -0.075 -2.549
O3 -0.153 -0.031 -1.386
C4 -0.892 -0.193 -0.241
C5 -0.324 -0.163 0.961
C6 1.128 0.050 1.187
Cl7 1.409 1.585 2.078
H8 -1.950 -0.346 -0.404
H9 -0.964 -0.286 1.821
H10 1.559 -0.732 1.805
H11 1.677 0.123 0.254

**NC(=O)CC(=O)/C=C(/O)CC(=O)O**

Bonds of each atom but hydrogen, with their lengths:
N1: C2 1.354, H14 1.008, H15 1.003
C2: N1 1.354, O3 1.216, C4 1.524
O3: C2 1.216
C4: C2 1.524, C5 1.519, H16 1.085, H17 1.094
C5: C4 1.519, O6 1.231, C7 1.448
O6: C5 1.231
C7: C5 1.448, C8 1.354, H18 1.081
C8: C7 1.354, O9 1.333, C10 1.509
O9: C8 1.333, H19 0.977
C10: C8 1.509, C11 1.500, H20 1.090, H21 1.090
C11: C10 1.500, O12 1.213, O13 1.333
O12: C11 1.213
O13: C11 1.333, H22 0.967

Angles: N1–C2–O3 124°, N1–C2–C4 115°, O3–C2–C4 121°, C2–C4–C5 116°, C4–C5–O6 120°, C4–C5–C7 116°, O6–C5–C7 124°, C5–C7–C8 124°, C7–C8–O9 118°, C7–C8–C10 123°, O9–C8–C10 119°, C8–C10–C11 117°, C10–C11–O12 127°, C10–C11–O13 111°, O12–C11–O13 122°

Positions:
N1 1.192 -1.990 2.869
C2 -0.142 -1.802 3.008
O3 -0.876 -2.575 3.594
C4 -0.680 -0.493 2.442
C5 -0.182 -0.111 1.059
O6 1.020 -0.154 0.799
C7 -1.194 0.321 0.117
C8 -0.934 0.735 -1.146
O9 -1.961 1.107 -1.910
C10 0.460 0.786 -1.721
C11 0.588 1.283 -3.131
O12 -0.312 1.650 -3.856
O13 1.861 1.282 -3.528
H14 1.686 -1.421 2.200
H15 1.557 -2.882 3.148
H16 -1.763 -0.554 2.478
H17 -0.362 0.306 3.118
H18 -2.229 0.317 0.428
H19 -1.623 1.387 -2.783
H20 1.099 1.396 -1.083
H21 0.917 -0.202 -1.665
H22 1.874 1.614 -4.436

**CC(C)(C)/C=C(/[SiH3])C1CC1**

Bonds of each atom but hydrogen, with their lengths:
C1: C2 1.533, H11 1.089, H12 1.091, H13 1.091
C2: C1 1.533, C3 1.533, C4 1.527, C5 1.516
C3: C2 1.533, H14 1.090, H15 1.090, H16 1.090
C4: C2 1.527, H17 1.087, H18 1.090, H19 1.092
C5: C2 1.516, C6 1.347, H20 1.089
C6: C5 1.347, Si7 1.863, C8 1.499
Si7: C6 1.863, H21 1.479, H22 1.479, H23 1.477
C8: C6 1.499, C9 1.506, C10 1.505, H24 1.082
C9: C8 1.506, C10 1.503, H25 1.080, H26 1.080
C10: C8 1.505, C9 1.503, H27 1.079, H28 1.079

Angles: C1–C2–C3 109°, C1–C2–C4 109°, C1–C2–C5 108°, C3–C2–C4 108°, C3–C2–C5 108°, C4–C2–C5 115°, C2–C5–C6 132°, C5–C6–Si7 117°, C5–C6–C8 125°, Si7–C6–C8 118°, C6–C8–C9 121°, C6–C8–C10 121°, C9–C8–C10 60°, C8–C9–C10 60°, C8–C10–C9 60°

Positions:
C1 -0.318 2.329 0.099
C2 -0.643 1.166 -0.846
C3 -1.858 1.547 -1.699
C4 0.540 0.925 -1.781
C5 -1.033 -0.029 0.001
C6 -0.306 -1.047 0.500
Si7 -1.210 -2.325 1.510
C8 1.161 -1.251 0.268
C9 2.180 -0.473 1.058
C10 2.012 -1.948 1.295
H11 0.551 2.096 0.712
H12 -0.104 3.231 -0.476
H13 -1.158 2.538 0.763
H14 -1.646 2.446 -2.277
H15 -2.111 0.745 -2.393
H16 -2.729 1.742 -1.073
H17 1.470 0.796 -1.234
H18 0.375 0.044 -2.402
H19 0.656 1.786 -2.442
H20 -2.089 -0.017 0.267
H21 -0.757 -2.343 2.918
H22 -0.977 -3.678 0.961
H23 -2.656 -2.025 1.492
H24 1.438 -1.457 -0.757
H25 3.070 -0.133 0.549
H26 1.804 0.194 1.819
H27 1.551 -2.244 2.225
H28 2.785 -2.613 0.941